Tautomeric equilibria (calculated, gas phase, 298.15 K, machine-learned potential, ±2 kJ/mol):

| tautomer A | tautomer B | ΔH (A to B) (kJ/mol) | ΔG (A to B) (kJ/mol) | B at equilibrium (%) |
| --- | --- | --- | --- | --- |
| NN=c1[nH]cc(Cl)[nH]1 | NNc1ncc(Cl)[nH]1 | -35.0 | -32.9 | >99 |
| NNc1nc(Cl)c[nH]1 | NNc1ncc(Cl)[nH]1 | 8.7 | 8.2 | 4 |
| N=C(O)c1cc(CN)cc(=N)[nH]1 | NCc1cc(N)nc(C(N)=O)c1 | -122.7 | -124.2 | >99 |
| N=C(O)c1cc(CN)cc(N)n1 | NCc1cc(N)nc(C(N)=O)c1 | -48.2 | -50.8 | >99 |
| N=c1cc(CN)cc(C(N)=O)[nH]1 | NCc1cc(N)nc(C(N)=O)c1 | -67.6 | -66.8 | >99 |